Conformers of C=C[C@H](O)[C@]12CC[C@@H](Cl)[C@@H]1[C@@H](F)[C@@H](Cl)[C@H]2NC(C)=O (computed, isolated molecules, atoms numbered as in the SMILES, hydrogens last, machine-learned potential, ±0.004 eV)

conformer	shape	energy above the lowest (eV)
1	C1-C2-C3-O4 1°; C2-C3-O4-H24 58°; C2-C3-C5-C6 -87°; C13-C15-N16-C17 -160°; C15-N16-C17-C18 171°	0.000
2	C1-C2-C3-O4 -103°; C2-C3-O4-H24 43°; C2-C3-C5-C6 -62°; C13-C15-N16-C17 -159°; C15-N16-C17-C18 172°	0.008
3	C1-C2-C3-O4 -103°; C2-C3-O4-H24 43°; C2-C3-C5-C6 -63°; C13-C15-N16-C17 -159°; C15-N16-C17-C18 174°	0.008
4	C1-C2-C3-O4 -105°; C2-C3-O4-H24 45°; C2-C3-C5-C6 -64°; C13-C15-N16-C17 -158°; C15-N16-C17-C18 170°	0.011
5	C1-C2-C3-O4 -118°; C2-C3-O4-H24 -147°; C2-C3-C5-C6 60°; C13-C15-N16-C17 -163°; C15-N16-C17-C18 177°; hydrogen bond O4-H···O19 1.94 Å	0.090